Tautomers (calculated, isolated molecules, 298.15 K, machine-learned potential, ±1.5 kJ/mol)

tautomer A: tautomer B | ΔH (A to B) (kJ/mol) | ΔG (A to B) (kJ/mol)
C=CC(=O)CS: C=CC(O)C=S | 60 | 64
C=CC(=O)CS: C=CC(O)=CS | 15 | 18
C=CC(=O)CS(C)=O: C=CC(O)=CS(C)=O | 8 | 10
C=CC(=O)C[N+](=O)[O-]: C=CC(=O)C=[N+]([O-])O | 6 | 11
C=CC(=O)C[N+](=O)[O-]: C=CC(O)=C[N+](=O)[O-] | -13 | -8
C=CC(=O)C[N+](=O)[O-]: C=CC(O)=C=[N+]([O-])O | 189 | 192
C=CC(=O)C[Si](C)(C)C: C=CC(O)=C[Si](C)(C)C | 42 | 42